**Electron affinities of radicals (calculated, gas phase, 298.15 K, ±0.5 kcal/mol)**

radical,anion,electron affinity (kcal/mol)
C=Cc1cccc([NH])c1,C=Cc1cccc([NH-])c1,40.1
[O]Cc1ccccc1,[O-]Cc1ccccc1,49.5